## Isomers, calculated (gas phase, 298.15 K)

### C11H17F3N2O2 (±0.012 eV)

isomer: enthalpy above the lowest of these (eV)
O=C(O[C@]1(C(F)(F)F)CCNC1)[C@@H]1CCCNC1: 0.003
O=C(O[C@]1(C(F)(F)F)CCNC1)[C@H]1CCCNC1: 0.000

### C9H14OS (±0.009 eV)

C=C[C@H](C)S/C=C/CC(C)=O: 0.067
C=C[C@H](C)S/C=C\CC(C)=O: 0.000

### C5H11NO3S2 (±0.02 eV)

C[S@](=O)CNC(=O)C[S@](C)=O: 1.126
CS(=O)(=O)CSC(=O)CCN: 0.345
CN(CS(C)(=O)=O)C(=O)CS: 0.322
CN(CS)C(=O)CS(C)(=O)=O: 0.286
CSCC(=O)NCS(C)(=O)=O: 0.036
CSCNC(=O)CS(C)(=O)=O: 0.000

### C9H18BrN (±0.009 eV)

C[C@H]1CC[C@](Br)(C(C)(C)C)N1: 0.017
C[C@H]1CC[C@@](Br)(C(C)(C)C)N1: 0.000

### C17H19N3O3S (±0.015 eV)

CC(=O)Nc1cccc(C#C/C=N\O)c1CC(=O)[C@H]1CCNCS1: 0.044
CC(=O)Nc1cccc(C#C/C=N/O)c1CC(=O)[C@H]1CCNCS1: 0.000

### C14H19F6NO3 (±0.015 eV)

CO/N=C/[C@]1(OC(F)(F)F)[C@](C)(CC(C)(C)C)[C@]1(C=O)C(F)(F)F: 0.110
CO/N=C/[C@]1(OC(F)(F)F)[C@@](C)(CC(C)(C)C)[C@]1(C=O)C(F)(F)F: 0.062
CO/N=C/[C@]1(OC(F)(F)F)[C@](C)(CC(C)(C)C)[C@@]1(C=O)C(F)(F)F: 0.015
CO/N=C\[C@]1(OC(F)(F)F)[C@](C)(CC(C)(C)C)[C@@]1(C=O)C(F)(F)F: 0.000

### C9H14FN (±0.02 eV)

CC[C@H]1CCC[C@]1(N)C#CF: 2.240
N#C[C@H]1CCCC[C@H](F)CC1: 0.000

### C8H13BrO (±0.009 eV)

C=C[C@H](CC)OC/C=C/Br: 0.005
C=C[C@H](CC)OC/C=C\Br: 0.000